Bond dissociation enthalpies, computed (isolated molecules, 298.15 K, some bonds left out, machine-learned potential, ±2 kJ/mol)

C=CC(C=O)C(F)(F)F:

| bond | radicals formed | bond dissociation enthalpy (kJ/mol) |
| --- | --- | --- |
| C-C | C=C[CH]C(F)(F)F + [CH]=O (formyl radical) | 276.6 |
| C-C | C=C[CH]C=O + F[C](F)F | 317.6 |
| C-H | C=C[C](C=O)C(F)(F)F + [H] (hydrogen atom) | 342.0 |
| C-H | C=CC([C]=O)C(F)(F)F + [H] (hydrogen atom) | 376.5 |
| C-C | [CH]=C (vinyl radical) + O=C[CH]C(F)(F)F | 397.6 |
| C-H | C=[C]C(C=O)C(F)(F)F + [H] (hydrogen atom) | 457.4 |
| C-H | [CH]=CC(C=O)C(F)(F)F + [H] (hydrogen atom) | 467.2 |
| C-F | C=CC(C=O)[C](F)F + [F] (fluorine atom) | 530.3 |

C=CC(C=O)C1CCC1:

| bond | radicals formed | bond dissociation enthalpy (kJ/mol) |
| --- | --- | --- |
| C-C | C=C[CH]C1CCC1 + [CH]=O (formyl radical) | 285.5 |
| C-C | C=C[CH]C=O + [CH]1CCC1 | 294.7 |
| C-H | C=C[C](C=O)C1CCC1 + [H] (hydrogen atom) | 331.7 |
| C-H | C=CC([C]=O)C1CCC1 + [H] (hydrogen atom) | 373.3 |
| C-C | [CH]=C (vinyl radical) + O=C[CH]C1CCC1 | 375.1 |
| C-H | C=CC(C=O)[C]1CCC1 + [H] (hydrogen atom) | 415.3 |
| C-H | C=CC(C=O)C1C[CH]C1 + [H] (hydrogen atom) | 418.3 |
| C-H | C=CC(C=O)C1[CH]CC1 + [H] (hydrogen atom) | 421.8 |
| C-H | C=[C]C(C=O)C1CCC1 + [H] (hydrogen atom) | 453.8 |
| C-H | [CH]=CC(C=O)C1CCC1 + [H] (hydrogen atom) | 465.5 |

C=CC(C=O)C=COC(F)(F)F:

| bond | radicals formed | bond dissociation enthalpy (kJ/mol) |
| --- | --- | --- |
| C-C | C=C[CH]C=COC(F)(F)F + [CH]=O (formyl radical) | 241.7 |
| C-H | C=C[C](C=O)C=COC(F)(F)F + [H] (hydrogen atom) | 296.0 |
| C-O | C=CC(C=O)C=C[O] + F[C](F)F | 327.6 |
| C-C | [CH]=C (vinyl radical) + O=C[CH]C=COC(F)(F)F | 329.0 |
| C-C | C=C[CH]C=O + [CH]=COC(F)(F)F | 348.1 |
| C-H | C=CC([C]=O)C=COC(F)(F)F + [H] (hydrogen atom) | 376.5 |
| C-H | C=[C]C(C=O)C=COC(F)(F)F + [H] (hydrogen atom) | 457.2 |
| C-O | [CH]=CC(C=C)C=O + [O]C(F)(F)F | 461.6 |
| C-H | [CH]=CC(C=O)C=COC(F)(F)F + [H] (hydrogen atom) | 466.8 |
| C-H | C=CC([C]=COC(F)(F)F)C=O + [H] (hydrogen atom) | 472.6 |
| C-H | C=CC(C=O)C=[C]OC(F)(F)F + [H] (hydrogen atom) | 473.1 |
| C-F | C=CC(C=O)C=CO[C](F)F + [F] (fluorine atom) | 538.0 |

C=CC(C=O)C=O:

| bond | radicals formed | bond dissociation enthalpy (kJ/mol) |
| --- | --- | --- |
| C-C | C=C[CH]C=O + [CH]=O (formyl radical) | 250.7 |
| C-H | C=C[C](C=O)C=O + [H] (hydrogen atom) | 316.8 |
| C-C | [CH]=C (vinyl radical) + O=C[CH]C=O | 367.2 |
| C-H | C=CC([C]=O)C=O + [H] (hydrogen atom) | 374.2 |
| C-H | C=[C]C(C=O)C=O + [H] (hydrogen atom) | 455.2 |
| C-H | [CH]=CC(C=O)C=O + [H] (hydrogen atom) | 465.6 |

C=CC(C=O)CC(C)=O:

| bond | radicals formed | bond dissociation enthalpy (kJ/mol) |
| --- | --- | --- |
| C-C | C=C[CH]C=O + [CH2]C(C)=O | 272.4 |
| C-C | C=C[CH]CC(C)=O + [CH]=O (formyl radical) | 291.9 |
| C-H | C=C[C](C=O)CC(C)=O + [H] (hydrogen atom) | 322.9 |
| C-C | [CH2]C(C=C)C=O + C[C]=O (acetyl radical) | 357.5 |
| C-C | C=CC(C=O)C[C]=O + [CH3] (methyl radical) | 359.7 |
| C-H | C=CC([C]=O)CC(C)=O + [H] (hydrogen atom) | 380.4 |
| C-C | [CH]=C (vinyl radical) + CC(=O)C[CH]C=O | 382.6 |
| C-H | C=CC([CH]C(C)=O)C=O + [H] (hydrogen atom) | 394.3 |
| C-H | [CH2]C(=O)CC(C=C)C=O + [H] (hydrogen atom) | 404.7 |
| C-H | C=[C]C(C=O)CC(C)=O + [H] (hydrogen atom) | 452.3 |
| C-H | [CH]=CC(C=O)CC(C)=O + [H] (hydrogen atom) | 466.4 |

C=CC(C=O)N(C)C:

| bond | radicals formed | bond dissociation enthalpy (kJ/mol) |
| --- | --- | --- |
| C-N | C=C[CH]C=O + C[N]C | 244.5 |
| C-C | C=C[CH]N(C)C + [CH]=O (formyl radical) | 255.3 |
| C-H | C=C[C](C=O)N(C)C + [H] (hydrogen atom) | 302.6 |
| C-C | [CH]=C (vinyl radical) + CN(C)[CH]C=O | 315.8 |
| C-N | C=CC(C=O)[N]C + [CH3] (methyl radical) | 331.1 |
| C-H | C=CC([C]=O)N(C)C + [H] (hydrogen atom) | 370.5 |
| C-H | [CH2]N(C)C(C=C)C=O + [H] (hydrogen atom) | 389.3 |
| C-H | C=[C]C(C=O)N(C)C + [H] (hydrogen atom) | 454.9 |
| C-H | [CH]=CC(C=O)N(C)C + [H] (hydrogen atom) | 467.1 |

C=CC(C=O)NC(C)=O:

| bond | radicals formed | bond dissociation enthalpy (kJ/mol) |
| --- | --- | --- |
| C-C | C=C[CH]NC(C)=O + [CH]=O (formyl radical) | 264.6 |
| C-H | C=C[C](C=O)NC(C)=O + [H] (hydrogen atom) | 310.2 |
| C-N | C=C[CH]C=O + CC([NH])=O | 318.3 |
| C-C | [CH]=C (vinyl radical) + CC(=O)N[CH]C=O | 332.3 |
| C-C | C=CC(C=O)N[C]=O + [CH3] (methyl radical) | 373.0 |
| C-H | C=CC([C]=O)NC(C)=O + [H] (hydrogen atom) | 381.4 |
| C-N | C=CC([NH])C=O + C[C]=O (acetyl radical) | 408.7 |
| C-H | [CH2]C(=O)NC(C=C)C=O + [H] (hydrogen atom) | 420.4 |
| C-H | C=[C]C(C=O)NC(C)=O + [H] (hydrogen atom) | 459.3 |
| C-H | [CH]=CC(C=O)NC(C)=O + [H] (hydrogen atom) | 467.2 |

C=CC(C=O)Oc1ccccc1:

| bond | radicals formed | bond dissociation enthalpy (kJ/mol) |
| --- | --- | --- |
| C-O | C=C[CH]C=O + [O]c1ccccc1 (phenoxy radical) | 191.4 |
| C-C | C=C[CH]Oc1ccccc1 + [CH]=O (formyl radical) | 269.5 |
| C-H | C=C[C](C=O)Oc1ccccc1 + [H] (hydrogen atom) | 316.3 |
| C-C | [CH]=C (vinyl radical) + O=C[CH]Oc1ccccc1 | 360.1 |
| C-H | C=CC([C]=O)Oc1ccccc1 + [H] (hydrogen atom) | 376.6 |
| C-O | C=CC([O])C=O + [c]1ccccc1 (phenyl radical) | 425.2 |
| C-H | C=[C]C(C=O)Oc1ccccc1 + [H] (hydrogen atom) | 461.9 |
| C-H | [CH]=CC(C=O)Oc1ccccc1 + [H] (hydrogen atom) | 469.0 |
| C-H | C=CC(C=O)Oc1[c]cccc1 + [H] (hydrogen atom) | 470.7 |
| C-H | C=CC(C=O)Oc1c[c]ccc1 + [H] (hydrogen atom) | 471.6 |
| C-H | C=CC(C=O)Oc1cc[c]cc1 + [H] (hydrogen atom) | 476.1 |